# Calculated isomers (isolated molecules, 298.15 K)

## C8H9F3 (±0.9 kJ/mol)

isomer	enthalpy above the lowest of these (kJ/mol)
C#C[C@H]1CC[C@H](C(F)(F)F)C1	0
C#C[C@H]1CC[C@@H](C(F)(F)F)C1	4

## C4H8OS2 (±0.7 kJ/mol)

isomer	enthalpy above the lowest of these (kJ/mol)
C=C[C@H](S)[S@@](C)=O	0
C=C[C@H](S)[S@](C)=O	2

## C11H17NOSi (±3 kJ/mol)

isomer	enthalpy above the lowest of these (kJ/mol)
C[Si](C)(C)O/C=C\c1ccc(N)cc1	0
C[Si](C)(C)C(=O)Cc1ccc(N)cc1	87

## C6H10O2 (±0.8 kJ/mol)

isomer	enthalpy above the lowest of these (kJ/mol)
CC(=O)/C=C\CCO	0
CC(=O)/C=C/CCO	0

## C4H5BrF3NO (±1.9 kJ/mol)

isomer	enthalpy above the lowest of these (kJ/mol)
O=C(CBr)NCC(F)(F)F	0
O=CN(CBr)CC(F)(F)F	34
N=C(CBr)OCC(F)(F)F	76
C/N=C(\Br)COC(F)(F)F	102

## C14H22N2O5S (±1.3 kJ/mol)

isomer	enthalpy above the lowest of these (kJ/mol)
C#C[C@H]1CO[C@H](S(N)(=O)=O)[C@@H](N(C)/C=C/[C@@]2(O)CCOC2)C1	0
C#C[C@H]1CO[C@H](S(N)(=O)=O)[C@@H](N(C)/C=C\[C@@]2(O)CCOC2)C1	16
C#C[C@H]1CO[C@H](S(N)(=O)=O)[C@H](N(C)/C=C\[C@@]2(O)CCOC2)C1	25
C#C[C@H]1CO[C@H](S(N)(=O)=O)[C@H](N(C)/C=C\[C@]2(O)CCOC2)C1	25